Bond lengths and angles, calculated (isolated molecules, atoms numbered as in the SMILES, hydrogens last)

**CC(C)/C=C\[C@H]1C[C@@H]1Cc1ccccc1**

bond	length (Å)
C1-C2	1.527
C2-C3	1.529
C2-C4	1.500
C4=C5	1.337
C5-C6	1.474
C6-C7	1.511
C7-C8	1.497
C8-C9	1.511
C9-C10	1.506
C10:C11	1.396
C11:C12	1.390
C12:C13	1.392
C13:C14	1.389
C14:C15	1.392
C8-C6	1.508
C15:C10	1.394

angle	value (degrees)
C1-C2-C3	110.7
C1-C2-C4	110.4
C3-C2-C4	109.9
C2-C4-C5	127.0
C4-C5-C6	126.3
C5-C6-C7	120.0
C5-C6-C8	118.6
C7-C6-C8	59.5
C6-C7-C8	60.2
C7-C8-C9	121.1
C7-C8-C6	60.4
C9-C8-C6	118.1
C8-C9-C10	111.0
C9-C10-C11	120.6

**CC(C)/C=C/[C@H]1C[C@@H]1S**

bond	length (Å)
C1-C2	1.528
C2-C3	1.527
C2-C4	1.499
C4=C5	1.334
C5-C6	1.481
C6-C7	1.498
C7-C8	1.505
C8-S9	1.778
C8-C6	1.512

angle	value (degrees)
C1-C2-C3	110.4
C1-C2-C4	110.4
C3-C2-C4	110.5
C2-C4-C5	124.7
C4-C5-C6	125.7
C5-C6-C7	121.8
C5-C6-C8	118.9
C7-C6-C8	60.0
C6-C7-C8	60.5
C7-C8-S9	116.6
C7-C8-C6	59.6
S9-C8-C6	120.8

**CC(C)/C=C\[C@H]1C[C@H]1S**

bond	length (Å)
C1-C2	1.528
C2-C3	1.528
C2-C4	1.500
C4=C5	1.337
C5-C6	1.474
C6-C7	1.507
C7-C8	1.500
C8-S9	1.779
C8-C6	1.519

angle	value (degrees)
C1-C2-C3	110.4
C1-C2-C4	110.0
C3-C2-C4	110.2
C2-C4-C5	128.0
C4-C5-C6	126.3
C5-C6-C7	119.6
C5-C6-C8	120.9
C7-C6-C8	59.4
C6-C7-C8	60.7
C7-C8-S9	117.5
C7-C8-C6	59.9
S9-C8-C6	121.9